**Calculated reaction enthalpies from bond strengths (gas phase, 298.15 K, bond dissociation enthalpies in kcal/mol, machine-learned potential, ±0.5 kcal/mol)**

O=CCC(O)CO + S → OCC(O)S + CC=O; broken C-C in O=CCC(O)CO 81.2, S-H in S 90.9; formed C-S in OCC(O)S 72.5, C-H in CC=O 95.3; ΔH 172.1 - 167.8 = 4.3 kcal/mol

O=CCC(O)S + Cl → OC(S)CCl + C=O; broken C-C in O=CCC(O)S 82.9, Cl-H in Cl 103.0; formed C-Cl in OC(S)CCl 83.4, C-H in C=O 88.1; ΔH 185.9 - 171.5 = 14.4 kcal/mol

O=CCC(O)[N+](=O)[O-] + Br → O=CBr + CC(O)[N+](=O)[O-]; broken C-C in O=CCC(O)[N+](=O)[O-] 83.8, Br-H in Br 87.2; formed C-Br in O=CBr 67.7, C-H in CC(O)[N+](=O)[O-] 103.7; ΔH 171.0 - 171.4 = -0.4 kcal/mol